Computed conformers (gas phase, atoms numbered as in the SMILES, hydrogens last, ±0.1 kcal/mol)

COC(CN)(OC)C(F)(F)F

conformer,shape,relative energy (kcal/mol)
1,C1-O2-C3-C4 179°; O2-C3-C4-N5 -167°; C3-C4-N5-H17 46°; O2-C3-O6-C7 57°; O2-C3-C8-F9 70°,0.00
2,C1-O2-C3-C4 -58°; O2-C3-C4-N5 81°; C3-C4-N5-H17 60°; O2-C3-O6-C7 52°; O2-C3-C8-F9 -168°,0.59
3,C1-O2-C3-C4 -58°; O2-C3-C4-N5 -172°; C3-C4-N5-H17 179°; O2-C3-O6-C7 57°; O2-C3-C8-F9 -41°,1.58
4,C1-O2-C3-C4 -171°; O2-C3-C4-N5 179°; C3-C4-N5-H17 -52°; O2-C3-O6-C7 -60°; O2-C3-C8-F9 -57°,2.27
5,C1-O2-C3-C4 -177°; O2-C3-C4-N5 -58°; C3-C4-N5-H17 48°; O2-C3-O6-C7 178°; O2-C3-C8-F9 -82°,2.48

C[Si](C)(C)N/C(=N/O)c1nnon1

conformer,shape,relative energy (kcal/mol)
1,C1-Si2-N5-C6 -180°; Si2-N5-C6-N7 1°; C6-N7-O8-H24 180°; N5-C6-C9-N10 1°; hydrogen bond N5-H···N10 2.23 Å,0.00
2,C1-Si2-N5-C6 178°; Si2-N5-C6-N7 5°; C6-N7-O8-H24 179°; N5-C6-C9-N10 -170°,1.04
3,C1-Si2-N5-C6 -180°; Si2-N5-C6-N7 1°; C6-N7-O8-H24 0°; N5-C6-C9-N10 1°; hydrogen bond O8-H···N13 1.89 Å,2.42
4,C1-Si2-N5-C6 69°; Si2-N5-C6-N7 -164°; C6-N7-O8-H24 -178°; N5-C6-C9-N10 -85°,2.74

CO/C(CCN)=N/CC(C)=O

conformer,shape,relative energy (kcal/mol)
1,C1-O2-C3-C4 -178°; O2-C3-C4-C5 63°; C3-C4-C5-N6 59°; C4-C5-N6-H19 69°; C3-N7-C8-C9 80°,0.00
2,C1-O2-C3-C4 -177°; O2-C3-C4-C5 77°; C3-C4-C5-N6 59°; C4-C5-N6-H19 68°; C3-N7-C8-C9 100°,0.08
3,C1-O2-C3-C4 -180°; O2-C3-C4-C5 57°; C3-C4-C5-N6 176°; C4-C5-N6-H19 -72°; C3-N7-C8-C9 75°,1.52
4,C1-O2-C3-C4 -177°; O2-C3-C4-C5 74°; C3-C4-C5-N6 173°; C4-C5-N6-H19 56°; C3-N7-C8-C9 76°,1.88
5,C1-O2-C3-C4 177°; O2-C3-C4-C5 -84°; C3-C4-C5-N6 180°; C4-C5-N6-H19 -59°; C3-N7-C8-C9 -179°,2.41

CO/C(CCN)=N\CC(C)=O

conformer,shape,relative energy (kcal/mol)
1,C1-O2-C3-C4 -1°; O2-C3-C4-C5 -175°; C3-C4-C5-N6 67°; C4-C5-N6-H19 168°; C3-N7-C8-C9 73°,0.00
2,C1-O2-C3-C4 -14°; O2-C3-C4-C5 179°; C3-C4-C5-N6 -68°; C4-C5-N6-H19 73°; C3-N7-C8-C9 94°,0.26
3,C1-O2-C3-C4 18°; O2-C3-C4-C5 179°; C3-C4-C5-N6 -178°; C4-C5-N6-H19 174°; C3-N7-C8-C9 72°,1.40
4,C1-O2-C3-C4 -40°; O2-C3-C4-C5 -65°; C3-C4-C5-N6 175°; C4-C5-N6-H19 -178°; C3-N7-C8-C9 -67°,1.84
5,C1-O2-C3-C4 -6°; O2-C3-C4-C5 -179°; C3-C4-C5-N6 177°; C4-C5-N6-H19 71°; C3-N7-C8-C9 77°,2.02

C=C[C@@H](OC(=O)C[S@](C)=O)C(=C)C

conformer,shape,relative energy (kcal/mol)
1,C1-C2-C3-O4 127°; C2-C3-O4-C5 -153°; C3-O4-C5-O6 5°; O4-C5-C7-S8 93°; C5-C7-S8-C9 62°,0.00
2,C1-C2-C3-O4 127°; C2-C3-O4-C5 -154°; C3-O4-C5-O6 5°; O4-C5-C7-S8 91°; C5-C7-S8-C9 57°,0.00
3,C1-C2-C3-O4 -6°; C2-C3-O4-C5 -95°; C3-O4-C5-O6 2°; O4-C5-C7-S8 97°; C5-C7-S8-C9 67°,0.29
4,C1-C2-C3-O4 -2°; C2-C3-O4-C5 -89°; C3-O4-C5-O6 -2°; O4-C5-C7-S8 -110°; C5-C7-S8-C9 177°,0.98
5,C1-C2-C3-O4 116°; C2-C3-O4-C5 -84°; C3-O4-C5-O6 -4°; O4-C5-C7-S8 -88°; C5-C7-S8-C9 -71°,1.12

C#CCCN(C=O)CC1CCC1

conformer,shape,relative energy (kcal/mol)
1,C2-C3-C4-N5 177°; C3-C4-N5-C6 77°; C4-N5-C6-O7 -1°; C4-N5-C8-C9 68°; N5-C8-C9-C10 171°,0.00
2,C2-C3-C4-N5 62°; C3-C4-N5-C6 76°; C4-N5-C6-O7 1°; C4-N5-C8-C9 -74°; N5-C8-C9-C10 -170°,0.03
3,C2-C3-C4-N5 62°; C3-C4-N5-C6 77°; C4-N5-C6-O7 0°; C4-N5-C8-C9 -76°; N5-C8-C9-C10 -180°,0.07
4,C2-C3-C4-N5 -176°; C3-C4-N5-C6 -82°; C4-N5-C6-O7 -1°; C4-N5-C8-C9 78°; N5-C8-C9-C10 70°,0.37
5,C2-C3-C4-N5 67°; C3-C4-N5-C6 71°; C4-N5-C6-O7 -4°; C4-N5-C8-C9 75°; N5-C8-C9-C10 71°,0.60